Computed proton affinities (isolated molecules, 298.15 K, ±0.02 eV)

**CC1CCCC(CN)N1**

ion formed: atom | proton affinity (eV)
- CC1CCCC(CN)[NH2+]1: N | 10.298
- CC1CCCC(C[NH3+])N1: N | 9.903

**CS(=O)(=O)COCOCCc1ccccc1**

- CS(=O)(=O)COC[OH+]CCc1ccccc1: O | 8.973
- CS(=O)(=O)C[OH+]COCCc1ccccc1: O | 8.525